Proton affinities (computed, isolated molecules, 298.15 K, from a machine-learned potential, ±0.5 kcal/mol):

CC(=O)c1cc(C(=O)O)nc(Cl)n1

| ion formed | atom | proton affinity (kcal/mol) |
| --- | --- | --- |
| CC(=O)c1cc(C(=O)O)[nH+]c(Cl)n1 | N | 205.4 |
| CC(=O)c1cc(C(=O)O)nc(Cl)[nH+]1 | N | 204.6 |
| CC(=[OH+])c1cc(C(=O)O)nc(Cl)n1 | O | 193.3 |
| CC(=O)c1cc(C(O)=[OH+])nc(Cl)n1 | O | 191.3 |

CCC(=O)OCN(C)C

| ion formed | atom | proton affinity (kcal/mol) |
| --- | --- | --- |
| CCC(=O)OC[NH+](C)C | N | 226.5 |